Calculated reaction energies (isolated molecules, 298.15 K, ±0.03 eV):

reaction	heat of reaction (eV)	Gibbs energy of reaction (eV)
Brc1cccc(Br)c1 + ClCl = Clc1c(Br)cccc1Br + Cl	-1.087	-1.057
CSc1ccc(N(C)C)nc1 + ClCl = CN(C)c1ccc(SCCl)cn1 + Cl	-1.212	-1.169
CCc1ncccc1C(=O)O + ClCl = CC(Cl)c1ncccc1C(=O)O + Cl	-1.233	-1.205
CC(=NO)N1CCCO1 + ClCl = CC(=NO)N1CCC(Cl)O1 + Cl	-1.396	-1.326
CC(=O)NCNC(=O)c1ccccc1 + ClCl = CC(=O)NC(Cl)NC(=O)c1ccccc1 + Cl	-1.200	-1.174
CCC1CC(CN)CCC1CN + C = CC + CC1CC(CN)CCC1CN	0.076	0.043